Conformers, calculated (isolated molecules, atoms numbered as in the SMILES, hydrogens last, from a machine-learned potential, ±0.4 kJ/mol)

**Cc1c(N/C=N/[C@@H]2CCCO2)cncc1C(C)(C)C**

conformer	shape	energy above the lowest (kJ/mol)
1	C2-C3-N4-C5 159°; C3-N4-C5-N6 170°; C5-N6-C7-C8 121°; C14-C15-C16-C17 -4°	0.0
2	C2-C3-N4-C5 157°; C3-N4-C5-N6 169°; C5-N6-C7-C8 124°; C14-C15-C16-C17 113°	4.1
3	C2-C3-N4-C5 -159°; C3-N4-C5-N6 -170°; C5-N6-C7-C8 124°; C14-C15-C16-C17 3°	4.2
4	C2-C3-N4-C5 177°; C3-N4-C5-N6 0°; C5-N6-C7-C8 121°; C14-C15-C16-C17 -1°	4.3
5	C2-C3-N4-C5 63°; C3-N4-C5-N6 160°; C5-N6-C7-C8 116°; C14-C15-C16-C17 130°	5.2

**Cc1c(NC[C@@](C)(CCO)c2cnncn2)ccc2c1CCOC2**

conformer	shape	energy above the lowest (kJ/mol)
1	C2-C3-N4-C5 169°; C3-N4-C5-C6 -178°; N4-C5-C6-C7 -173°; C5-C6-C8-C9 162°; C6-C8-C9-O10 56°; hydrogen bond N4-H···N16 2.09 Å	0.0
2	C2-C3-N4-C5 172°; C3-N4-C5-C6 102°; N4-C5-C6-C7 62°; C5-C6-C8-C9 -176°; C6-C8-C9-O10 -177°	1.5
3	C2-C3-N4-C5 164°; C3-N4-C5-C6 -172°; N4-C5-C6-C7 -173°; C5-C6-C8-C9 -176°; C6-C8-C9-O10 -177°; hydrogen bond N4-H···N16 2.15 Å	2.5
4	C2-C3-N4-C5 171°; C3-N4-C5-C6 172°; N4-C5-C6-C7 65°; C5-C6-C8-C9 -160°; C6-C8-C9-O10 -69°; hydrogen bond O10-H···N16 1.99 Å	3.5
5	C2-C3-N4-C5 -168°; C3-N4-C5-C6 -172°; N4-C5-C6-C7 55°; C5-C6-C8-C9 59°; C6-C8-C9-O10 176°; hydrogen bond N4-H···N16 2.27 Å	7.4

**Cc1c(NCS(N)(=O)=O)cc2n[nH]nc2c1N(N/C=C/Cl)C(F)F**

conformer	shape	energy above the lowest (kJ/mol)
1	C2-C3-N4-C5 180°; C3-N4-C5-S6 83°; N4-C5-S6-N7 54°; C5-S6-N7-H31 115°; C15-C16-N17-N18 37°; hydrogen bond N18-H···N14 2.13 Å	0.0
2	C2-C3-N4-C5 -171°; C3-N4-C5-S6 -179°; N4-C5-S6-N7 -167°; C5-S6-N7-H31 -122°; C15-C16-N17-N18 38°; hydrogen bond N18-H···N14 2.14 Å	7.3
3	C2-C3-N4-C5 -172°; C3-N4-C5-S6 -179°; N4-C5-S6-N7 72°; C5-S6-N7-H31 119°; C15-C16-N17-N18 33°; hydrogen bond N18-H···N14 2.15 Å	7.4
4	C2-C3-N4-C5 65°; C3-N4-C5-S6 54°; N4-C5-S6-N7 -74°; C5-S6-N7-H31 -117°; C15-C16-N17-N18 46°; hydrogen bond N18-H···N14 2.19 Å	11.8

**Cc1c(NCS(N)(=O)=O)cc2n[nH]nc2c1N(N/C=C\Cl)C(F)F**

conformer	shape	energy above the lowest (kJ/mol)
1	C2-C3-N4-C5 -169°; C3-N4-C5-S6 85°; N4-C5-S6-N7 -75°; C5-S6-N7-H31 -125°; C15-C16-N17-N18 41°; hydrogen bond N18-H···N14 2.17 Å	0.0
2	C2-C3-N4-C5 -179°; C3-N4-C5-S6 82°; N4-C5-S6-N7 53°; C5-S6-N7-H31 -119°; C15-C16-N17-N18 40°; hydrogen bond N18-H···N14 2.16 Å	2.0
3	C2-C3-N4-C5 171°; C3-N4-C5-S6 177°; N4-C5-S6-N7 -71°; C5-S6-N7-H31 109°; C15-C16-N17-N18 42°; hydrogen bond N18-H···N14 2.17 Å	2.2
4	C2-C3-N4-C5 -154°; C3-N4-C5-S6 81°; N4-C5-S6-N7 -69°; C5-S6-N7-H31 63°; C15-C16-N17-N18 -42°	10.4
5	C2-C3-N4-C5 -171°; C3-N4-C5-S6 -179°; N4-C5-S6-N7 72°; C5-S6-N7-H31 120°; C15-C16-N17-N18 52°	14.8